Distorted molecules: calculated positions (Å), displacements from the relaxed shape (Å), forces (kJ/mol/Å, ±0.9) and work on the way back, half of force times distance (kJ/mol); atoms in the order of the SMILES, hydrogens last

# C=C(C)/C(CC1CCC1)=N/O

C1: at (-0.626, -0.234, 2.609); moved by (-0.001, -0.054, -0.006); force (98.0, 300.7, 71.7); work (8.4)
C2: at (-1.042, -1.040, 1.676); moved by (0.002, -0.010, 0.010); force (-70.2, -161.8, -71.7); work (-0.4)
C3: at (-1.426, -2.447, 2.012); moved by (-0.003, -0.004, 0.009); force (-5.8, -22.2, 20.1); work (-0.1)
C4: at (-1.138, -0.623, 0.295); moved by (0.006, -0.013, 0.039); force (-22.7, -13.6, -221.0); work (4.3)
C5: at (-0.706, 0.763, -0.183); moved by (0.037, -0.006, -0.003); force (-207.3, 20.0, 63.9); work (4.0)
C6: at (0.749, 0.900, -0.377); moved by (-0.012, 0.006, -0.007); force (184.7, -45.9, 112.9); work (1.6)
C7: at (1.337, 2.249, -0.887); moved by (0.015, 0.011, -0.003); force (-58.4, -161.6, -73.2); work (1.2)
C8: at (2.363, 1.398, -1.699); moved by (0.000, -0.038, -0.004); force (103.1, 86.5, 101.0); work (1.8)
C9: at (1.424, 0.201, -1.577); moved by (-0.005, -0.009, 0.008); force (87.3, -47.2, 42.4); work (-0.2)
N10: at (-1.582, -1.540, -0.536); moved by (-0.015, -0.014, 0.008); force (31.1, 53.8, 112.1); work (0.2)
O11: at (-1.641, -1.102, -1.851); moved by (-0.011, -0.015, 0.023); force (57.1, 131.7, 38.4); work (0.9)
H12: at (-0.347, 0.815, 2.386); moved by (0.000, -0.026, -0.012); force (-16.5, -76.2, 7.3); work (-0.9)
H13: at (-0.535, -0.476, 3.636); moved by (0.018, 0.027, -0.006); force (-4.2, -53.6, 67.3); work (1.0)
H14: at (-0.802, -3.145, 1.465); moved by (-0.001, 0.007, 0.006); force (7.3, -13.4, -4.1); work (0.1)
H15: at (-1.293, -2.613, 3.087); moved by (0.015, 0.001, 0.016); force (-9.9, -2.3, -24.1); work (0.3)
H16: at (-2.456, -2.665, 1.725); moved by (-0.002, -0.020, 0.007); force (6.6, 6.5, 7.4); work (0.0)
H17: at (-1.071, 1.500, 0.571); moved by (0.010, 0.009, 0.008); force (31.3, -41.4, -39.3); work (0.2)
H18: at (-1.269, 1.005, -1.103); moved by (-0.026, 0.000, 0.016); force (37.6, -20.1, 29.0); work (0.3)
H19: at (1.290, 0.594, 0.588); moved by (0.007, -0.010, 0.044); force (-59.6, 39.9, -123.3); work (3.1)
H20: at (1.670, 2.915, -0.143); moved by (-0.008, -0.044, 0.008); force (47.5, 88.2, 68.7); work (1.9)
H21: at (0.595, 2.706, -1.531); moved by (-0.007, -0.017, 0.014); force (-0.9, 29.6, -18.4); work (0.4)
H22: at (3.319, 1.317, -1.104); moved by (0.041, 0.027, 0.019); force (-95.0, -18.1, -59.6); work (2.8)
H23: at (2.615, 1.750, -2.690); moved by (-0.004, -0.044, -0.002); force (5.9, 2.8, -22.0); work (0.1)
H24: at (0.767, 0.217, -2.427); moved by (0.034, 0.052, -0.005); force (-39.0, -35.5, -31.8); work (1.5)
H25: at (1.914, -0.789, -1.435); moved by (0.039, -0.018, 0.004); force (-63.0, 57.0, -13.6); work (1.8)
H26: at (-1.986, -1.836, -2.321); moved by (-0.006, 0.026, -0.003); force (-44.9, -103.8, -40.4); work (1.2)

Sum of the work: 35.1 kJ/mol. Energy above the relaxed shape: 35.3 kJ/mol

# COc1ccc([C@@H](O)CC(C)C)cc1

C1: at (0.294, -0.001, 5.511); moved by (0.000, -0.013, 0.009); force (24.0, 166.8, -71.7); work (1.4)
O2: at (-0.706, -0.465, 4.614); moved by (-0.019, 0.003, 0.010); force (58.5, 4.2, 22.3); work (0.4)
C3: at (-0.365, -0.483, 3.297); moved by (-0.009, 0.003, 0.012); force (176.4, 80.6, -41.6); work (0.9)
C4: at (0.916, -0.038, 2.772); moved by (0.048, 0.031, -0.003); force (-349.8, -135.4, -112.3); work (10.3)
C5: at (1.104, -0.096, 1.365); moved by (0.010, 0.046, -0.034); force (-78.6, -38.1, 251.2); work (5.5)
C6: at (0.137, -0.598, 0.539); moved by (0.013, 0.013, 0.011); force (-164.1, -53.2, -35.6); work (1.6)
C7: at (0.393, -0.643, -0.935); moved by (0.021, 0.016, 0.024); force (-185.9, -94.4, -71.2); work (3.6)
O8: at (0.029, -1.942, -1.516); moved by (0.027, -0.021, -0.002); force (-21.5, 151.5, -16.7); work (1.9)
C9: at (-0.410, 0.394, -1.715); moved by (0.023, -0.001, -0.013); force (-20.5, 69.2, 96.4); work (0.9)
C10: at (-0.224, 0.410, -3.217); moved by (0.013, 0.014, 0.000); force (-88.1, -76.1, -14.0); work (1.1)
C11: at (-1.140, 1.432, -3.853); moved by (0.029, 0.011, -0.002); force (-199.0, 33.8, 131.4); work (2.8)
C12: at (1.170, 0.650, -3.636); moved by (-0.039, -0.032, -0.031); force (246.6, 51.6, 187.9); work (8.5)
C13: at (-1.119, -1.042, 1.065); moved by (-0.017, -0.015, 0.005); force (113.4, 61.4, 61.1); work (1.3)
C14: at (-1.353, -0.954, 2.452); moved by (-0.011, 0.015, 0.032); force (-17.8, -53.7, -165.3); work (2.9)
H15: at (-0.143, -0.026, 6.497); moved by (0.006, 0.028, 0.007); force (-4.2, -1.2, 12.5); work (0.0)
H16: at (0.594, 1.078, 5.245); moved by (0.041, 0.028, -0.041); force (-49.9, -136.7, 44.7); work (3.9)
H17: at (1.206, -0.592, 5.476); moved by (0.010, 0.009, 0.010); force (-4.3, -27.3, -3.1); work (0.2)
H18: at (1.628, 0.282, 3.443); moved by (-0.019, -0.020, 0.021); force (150.4, 67.7, 93.2); work (1.1)
H19: at (2.038, 0.178, 0.995); moved by (-0.014, 0.001, -0.012); force (130.0, 49.7, -68.9); work (0.5)
H20: at (1.407, -0.473, -1.111); moved by (-0.033, 0.011, 0.016); force (179.7, 19.0, -22.4); work (3.0)
H21: at (0.413, -2.607, -0.972); moved by (0.000, -0.001, 0.009); force (42.7, -70.2, 59.4); work (-0.3)
H22: at (-0.168, 1.403, -1.280); moved by (-0.006, 0.028, 0.017); force (-15.6, -73.5, -37.1); work (1.3)
H23: at (-1.468, 0.206, -1.490); moved by (0.022, -0.028, -0.018); force (11.8, 11.0, -4.5); work (0.0)
H24: at (-0.523, -0.587, -3.571); moved by (-0.019, 0.008, 0.016); force (0.5, 17.5, -1.3); work (-0.1)
H25: at (-0.934, 2.462, -3.469); moved by (-0.003, 0.035, 0.028); force (-7.2, -70.5, -33.6); work (1.7)
H26: at (-1.062, 1.422, -4.921); moved by (0.011, 0.002, 0.016); force (8.1, 8.6, -57.8); work (0.4)
H27: at (-2.244, 1.194, -3.585); moved by (-0.034, -0.022, 0.018); force (165.3, 42.6, -43.2); work (3.7)
H28: at (1.556, 1.610, -3.190); moved by (0.022, -0.030, 0.004); force (-41.7, -59.7, -39.8); work (-0.4)
H29: at (1.885, -0.116, -3.232); moved by (-0.002, -0.025, 0.015); force (-67.5, 42.1, -48.0); work (0.8)
H30: at (1.326, 0.727, -4.681); moved by (0.015, -0.005, 0.008); force (-6.2, -7.4, -104.2); work (0.4)
H31: at (-1.861, -1.447, 0.383); moved by (0.005, -0.038, -0.014); force (7.8, 6.7, 18.7); work (0.2)
H32: at (-2.290, -1.318, 2.853); moved by (-0.005, -0.028, 0.014); force (7.0, 13.5, 13.5); work (0.1)

Sum of the work: 59.9 kJ/mol. Energy above the relaxed shape: 60.5 kJ/mol

# CC(=O)OC=C=CCl

C1: at (0.581, -0.069, 2.443); moved by (-0.004, 0.106, -0.146); force (-258.6, -177.5, 1084.7); work (88.1)
C2: at (0.600, -0.558, 1.243); moved by (-0.184, 0.108, 0.051); force (546.6, -499.8, -728.6); work (95.9)
O3: at (1.570, -1.447, 0.939); moved by (0.041, 0.089, 0.099); force (-576.5, 421.6, 25.0); work (-8.2)
O4: at (-0.298, 0.147, 0.324); moved by (-0.277, 0.116, -0.010); force (236.0, -177.8, 677.1); work (46.4)
C5: at (0.013, -0.378, -0.767); moved by (-0.062, -0.068, 0.234); force (-190.0, 149.7, -1226.2); work (142.7)
C6: at (-0.660, 0.295, -1.867); moved by (0.014, 0.007, 0.020); force (249.4, -201.9, 248.0); work (-3.5)
C7: at (-1.323, 0.821, -2.848); moved by (0.077, -0.024, -0.034); force (-123.7, 52.1, -14.4); work (5.1)
Cl8: at (-0.815, 2.541, -3.686); moved by (0.083, 0.269, -0.024); force (-74.1, -242.7, 104.2); work (37.0)
H9: at (-0.399, -0.355, 2.965); moved by (0.063, -0.078, 0.097); force (18.5, 100.4, -109.2); work (8.6)
H10: at (1.088, -0.685, 3.242); moved by (-0.124, 0.063, -0.021); force (68.4, 43.7, -149.0); work (1.3)
H11: at (0.764, 0.882, 2.718); moved by (-0.075, 0.000, 0.077); force (37.9, 332.7, -4.3); work (1.6)
H12: at (0.821, -1.090, -1.090); moved by (0.026, -0.009, 0.145); force (-95.5, 67.5, 136.5); work (-8.4)
H13: at (-2.360, 0.376, -3.062); moved by (0.004, -0.099, 0.064); force (161.6, 132.1, -43.4); work (7.6)

Sum of the work: 414.2 kJ/mol. Energy above the relaxed shape: 435.2 kJ/mol